## Bond lengths and angles (calculated, gas phase, atoms numbered as in the SMILES, hydrogens last)

### c1ccc2c(c1)ccn2CC[C@@]12CCCC[C@H]1NSC2

bond: length (Å)
C1:C2: 1.407
C2:C3: 1.384
C3:C4: 1.398
C4:C5: 1.414
C5:C6: 1.402
C5:C7: 1.431
C7:C8: 1.367
C8:N9: 1.377
N9-C10: 1.446
C10-C11: 1.530
C11-C12: 1.540
C12-C13: 1.536
C13-C14: 1.531
C14-C15: 1.529
C15-C16: 1.531
C16-C17: 1.515
C17-N18: 1.459
N18-S19: 1.736
S19-C20: 1.839
C6:C1: 1.382
C17-C12: 1.553
N9:C4: 1.375
C20-C12: 1.529

angle: value (degrees)
C2-C1-C6: 121.1
C1-C2-C3: 121.3
C2-C3-C4: 117.4
C3-C4-C5: 122.2
C3-C4-N9: 129.8
C5-C4-N9: 108.0
C4-C5-C6: 119.1
C4-C5-C7: 106.8
C6-C5-C7: 134.1
C5-C6-C1: 118.9
C5-C7-C8: 106.6
C7-C8-N9: 110.3
C8-N9-C10: 125.9
C8-N9-C4: 108.3

### N#C[C@@H]1CCC[C@@H](CN)N1

bond: length (Å)
N1#C2: 1.157
C2-C3: 1.486
C3-C4: 1.528
C4-C5: 1.523
C5-C6: 1.525
C6-C7: 1.521
C7-C8: 1.524
C8-N9: 1.456
C7-N10: 1.463
N10-C3: 1.456

angle: value (degrees)
N1-C2-C3: 177.5
C2-C3-C4: 110.1
C2-C3-N10: 112.2
C4-C3-N10: 109.7
C3-C4-C5: 110.6
C4-C5-C6: 110.4
C5-C6-C7: 111.3
C6-C7-C8: 111.1
C6-C7-N10: 108.9
C8-C7-N10: 109.4
C7-C8-N9: 116.5
C7-N10-C3: 113.5